**Reaction enthalpies from bond strengths, computed (isolated molecules, 298.15 K, bond dissociation enthalpies in kJ/mol, ±1.8 kJ/mol)**

CC(Br)CN + F -> CF + NCCBr; broken C-C in CC(Br)CN 377.8, F-H in F 570.3; formed C-F in CF 461.5, C-H in NCCBr 415.1; ΔH 948.1 - 876.6 = 71.5 kJ/mol